Computed enthalpies of isomers (isolated molecules, 298.15 K)

C8H10O2S (±0.2 kcal/mol)

isomer: enthalpy above the lowest of these (kcal/mol)
C=C(C#CC)/C=C/S(C)(=O)=O: 0.0
C=C(C#CC)/C=C\S(C)(=O)=O: 6.9

C8H14FN5O2P2 (±0.3 kcal/mol)

C[P@@](C/C=N/O)Nc1ncc([P@@](C)[C@H](O)F)nn1: 0.0
C[P@](C/C=N\O)Nc1ncc([P@@](C)[C@@H](O)F)nn1: 2.0
C[P@](C/C=N/O)Nc1ncc([P@@](C)[C@H](O)F)nn1: 2.6
C[P@](C/C=N\O)Nc1ncc([P@@](C)[C@H](O)F)nn1: 2.7

C5H11N (±0.3 kcal/mol)

CC(=N)C(C)C: 0.0
CCC(=N)CC: 1.2
CC(C)CC=N: 4.0
C=C(C)[C@H](C)N: 7.8
C=CC[C@H](C)N: 10.0
C[C@H](N)C1CC1: 15.9
CC[C@H]1N[C@@H]1C: 18.7
CC(C)N1CC1: 24.0

C8H12N4 (±0.5 kcal/mol)

C1C[C@H]2c3n[nH]nc3CC[C@H]2N1: 0.0
CC[C@H]1CNc2nncnc2C1: 0.5
C1CC[C@@H]2Nc3n[nH]nc3[C@@H]2C1: 8.5
C(=N\c1cnn[nH]1)/C1CCCC1: 17.8
CN(C)[C@H]1Cc2cnncc2N1: 18.6
c1nc2c([nH]1)N[C@H](C[C@H]1CN1)C2: 23.9

C16H26F3NO (±0.9 kcal/mol)

FC(F)(F)O[C@H]1CCC[C@H]2CCC[C@H](NC3CCCC3)[C@@H]21: 0.0
N[C@H]1C[C@H](O)CC[C@@H]1/C=C\[C@@H]1CCC[C@H](CC(F)(F)F)C1: 13.0
C[C@H]1CCC[C@H]2CC[C@H]3CC[C@@]3(OC(F)(F)F)N[C@H]2CC1: 25.0
N/C(=C(/F)[C@H]1CCCC[C@@H]1C(F)F)[C@@H]1CCCCCCO1: 34.4

C10H12NO3P (±0.7 kcal/mol)

COP(=O)(Cc1ccc(C#N)cc1)OC: 0.0
COP(OC)OCc1ccc(C#N)cc1: 34.7
CP(C)[C@H]1C(=O)NC(=O)[C@@H]1c1ccco1: 42.3
CC(=O)C[P@H]Cc1ccc([N+](=O)[O-])cc1: 113.9
CP(C)[C@H]1O[C@@H]1c1ccc([N+](=O)[O-])cc1: 138.2

C12H10F2N2O (±0.7 kcal/mol)

CO[C@H]1CNc2c1c(F)cc1nc(F)ccc21: 0.0
C=Cc1c(C(F)(F)CO)ncc2ccncc12: 8.3
C#CNC(=O)c1cc2c(cc1C(F)F)NCC2: 29.2

C6H8ClN3O (±0.5 kcal/mol)

CC(=O)NCc1c[nH]c(Cl)n1: 0.0
C=C[C@](O)(Cl)Cc1nnc[nH]1: 27.6
Cc1nnc(Cl)nc1CCO: 35.8